**Reaction enthalpies from bond strengths (computed, gas phase, 298.15 K, bond dissociation enthalpies in kcal/mol, from a machine-learned potential, ±0.5 kcal/mol)**

CC(=O)ON=CB(O)O + methane (C) → CCC(=O)ON=CB(O)O + hydrogen ([H][H]); broken C-H in CC(=O)ON=CB(O)O 98.5, C-H in methane (C) 104.7; formed C-C in CCC(=O)ON=CB(O)O 85.6, H-H in hydrogen ([H][H]) 104.1; ΔH 203.2 - 189.7 = 13.5 kcal/mol